Distorted molecules, calculated positions (Å) and forces (eV/Å, ±0.009). Atoms in the order of the SMILES, hydrogens last

CSCC(=N)OCC1CCC1

Energy above the relaxed shape: 6.917 eV

C1: at (4.170, 1.951, -0.416); force (-0.694, 4.357, -1.753)
S2: at (4.329, 0.358, 0.159); force (-0.507, -2.954, -0.616)
C3: at (2.666, -0.352, -0.489); force (3.410, -1.711, 9.586)
C4: at (1.609, 0.182, 0.451); force (-1.810, 1.074, 2.876)
N5: at (1.679, 0.722, 1.776); force (-5.410, -2.528, -7.614)
O6: at (0.378, -0.088, -0.226); force (3.119, 2.353, 1.725)
C7: at (-0.736, 0.437, 0.423); force (-2.556, -7.056, 3.837)
C8: at (-1.920, -0.311, -0.311); force (0.355, 7.121, 1.089)
C9: at (-2.152, -1.721, -0.333); force (-3.022, -1.550, -6.712)
C10: at (-3.751, -1.389, -0.337); force (0.285, -3.383, 3.862)
C11: at (-3.402, -0.155, 0.550); force (0.584, 2.724, -13.008)
H12: at (3.296, 2.455, 0.185); force (1.824, -0.390, -1.178)
H13: at (3.852, 1.999, -1.563); force (0.831, -0.098, 2.339)
H14: at (5.203, 2.567, -0.313); force (-2.537, -1.471, -0.059)
H15: at (2.829, -1.487, -0.183); force (-0.394, 2.003, -0.189)
H16: at (2.586, -0.470, -1.435); force (-1.048, 0.593, -6.433)
H17: at (2.590, 0.692, 1.980); force (4.817, 0.023, 0.984)
H18: at (-0.853, 1.437, 0.745); force (0.389, 1.276, -0.642)
H19: at (-0.795, -0.216, 1.594); force (0.417, 2.042, -2.842)
H20: at (-1.866, 0.335, -1.347); force (-1.089, -2.158, 1.946)
H21: at (-1.833, -2.316, 0.391); force (1.306, -2.017, 3.676)
H22: at (-1.888, -2.281, -1.322); force (-0.041, 0.931, 1.563)
H23: at (-3.986, -1.163, -1.379); force (-0.660, -0.054, 0.547)
H24: at (-4.489, -2.272, 0.326); force (1.919, 2.534, -2.605)
H25: at (-3.785, 0.795, 0.036); force (-0.257, -1.054, 1.927)
H26: at (-3.281, -0.222, 1.476); force (0.769, -0.607, 7.693)

CN(C)C(O)(O)CCl

Energy above the relaxed shape: 4.872 eV

C1: at (-0.060, 1.596, 0.754); force (1.767, -3.580, 4.504)
N2: at (0.141, -0.012, 0.810); force (-5.410, 4.380, 3.838)
C3: at (-1.324, -0.462, 1.272); force (5.577, -6.647, -10.978)
C4: at (0.572, -0.642, -0.346); force (1.058, 13.404, -1.923)
O5: at (2.116, 0.074, -0.406); force (-2.526, -1.683, -1.071)
O6: at (0.554, -1.792, -0.075); force (1.560, -11.881, -0.432)
C7: at (-0.173, -0.084, -1.630); force (10.522, 0.708, -0.789)
Cl8: at (0.644, -1.007, -3.021); force (-0.997, -0.006, 0.369)
H9: at (-0.264, 1.948, 1.861); force (1.017, -0.907, -2.014)
H10: at (-0.823, 2.040, 0.260); force (-2.470, 0.525, -2.320)
H11: at (0.893, 1.766, 0.389); force (1.686, 1.647, -0.488)
H12: at (-1.972, -0.288, 0.415); force (-0.402, 0.316, 0.203)
H13: at (-1.312, -1.577, 1.366); force (0.066, 0.949, 0.207)
H14: at (-1.624, -0.083, 2.031); force (-3.074, 5.114, 9.263)
H15: at (2.395, -0.244, 0.451); force (0.258, 0.005, 0.423)
H16: at (0.986, -2.240, -0.836); force (-0.478, -0.513, 0.491)
H17: at (0.247, 0.926, -1.871); force (-1.203, -0.780, 0.700)
H18: at (-1.101, -0.252, -1.541); force (-6.951, -1.050, 0.016)